Enthalpies of isomers (computed, gas phase, 298.15 K):

C6H8F2S (±0.8 kJ/mol)

| isomer | enthalpy above the lowest of these (kJ/mol) |
| --- | --- |
| C=C[C@@H](F)S/C=C/CF | 0.0 |
| C=C[C@@H](F)S/C=C\CF | 0.4 |

C8H15N (±1.7 kJ/mol)

| isomer | enthalpy above the lowest of these (kJ/mol) |
| --- | --- |
| CCC/N=C/C1CCC1 | 28.6 |
| CC(C)/C=N/CC1CC1 | 33.3 |
| CC(C)(C)CC#CCN | 48.2 |
| C=CC/N=C/C(C)(C)C | 0.0 |

C6H12O3 (±0.8 kJ/mol)

| isomer | enthalpy above the lowest of these (kJ/mol) |
| --- | --- |
| CO[C@@H]1CO[C@H](CO)C1 | 0.0 |
| CO[C@@H]1CO[C@@H](CO)C1 | 2.7 |

C13H22N2O4 (±1.2 kJ/mol)

| isomer | enthalpy above the lowest of these (kJ/mol) |
| --- | --- |
| COC(=O)[C@@]1(N)[C@@H]2[C@@H](C(=O)O)CCC[C@H]2N1C(C)C | 30.4 |
| COC(=O)[C@@]1(N)[C@@H]2[C@@H](CCC[C@H]2C(=O)O)N1C(C)C | 8.2 |
| COC(=O)[C@@]1(N)[C@H]2[C@@H](C(=O)O)CCC[C@@H]2N1C(C)C | 41.7 |
| COC(=O)[C@@]1(N)[C@@H]2[C@H](C(=O)O)CCC[C@@H]2N1C(C)C | 0.0 |

C8H6F3NO3 (±3 kJ/mol)

| isomer | enthalpy above the lowest of these (kJ/mol) |
| --- | --- |
| N#C[C@@](O)(Cc1ccco1)OC(F)(F)F | 188.9 |
| O=C(O)c1c(CO)cncc1C(F)(F)F | 72.8 |
| CC#C[C@@H]1C(=O)NC(=O)[C@H]1OC(F)(F)F | 171.3 |
| O=[N+]([O-])Cc1cccc(OC(F)(F)F)c1 | 340.0 |
| O=C(O)N(O)c1ccc(C(F)(F)F)cc1 | 161.5 |
| CC(=O)Oc1ncccc1OC(F)(F)F | 79.6 |
| O=CCOc1ccnc(OC(F)(F)F)c1 | 161.7 |
| CC(=O)Oc1cccnc1OC(F)(F)F | 72.5 |
| O=[N+]([O-])c1cccc(OCC(F)(F)F)c1 | 371.7 |
| COC(=O)c1ccncc1OC(F)(F)F | 107.4 |
| Nc1ccc(C(=O)O)cc1OC(F)(F)F | 0.0 |

C12H14O2 (±1 kJ/mol)

| isomer | enthalpy above the lowest of these (kJ/mol) |
| --- | --- |
| O=C[C@@H]1CO[C@H](Cc2ccccc2)C1 | 0.0 |
| O=C[C@@H]1CO[C@@H](Cc2ccccc2)C1 | 0.4 |

C8H5NO2 (±2 kJ/mol)

| isomer | enthalpy above the lowest of these (kJ/mol) |
| --- | --- |
| C#Cc1ccnc(C(=O)O)c1 | 0.0 |
| C#Cc1cc(C(=O)O)ccn1 | 13.5 |

C10H10FNS (±1 kJ/mol)

| isomer | enthalpy above the lowest of these (kJ/mol) |
| --- | --- |
| C=C[C@@H](S/C=C/F)c1ccncc1 | 0.0 |
| C=C[C@@H](S/C=C\F)c1ccncc1 | 0.7 |